# Bond strengths, computed (isolated molecules, 298.15 K, ±2 kJ/mol)

## OC1CCCC(O)C1

bond	radicals formed	bond dissociation enthalpy (kJ/mol)
C-O	[OH] + OC1C[CH]CCC1	404
O-H	[O]C1CCCC(O)C1 + [H]	443
C-H	O[C]1CCCC(O)C1 + [H]	397
C-H	OC1[CH]CCC(O)C1 + [H]	422
C-H	OC1C[CH]CC(O)C1 + [H]	415
C-H	OC1[CH]C(O)CCC1 + [H]	423

## OC1CCCC(S)C1

bond	radicals formed	bond dissociation enthalpy (kJ/mol)
C-O	[OH] + SC1C[CH]CCC1	400
C-S	OC1C[CH]CCC1 + [SH]	312
O-H	[O]C1CCCC(S)C1 + [H]	443
C-H	O[C]1CCCC(S)C1 + [H]	394
C-H	OC1[CH]CCC(S)C1 + [H]	419
C-H	OC1C[CH]CC(S)C1 + [H]	414
C-H	OC1CC[CH]C(S)C1 + [H]	414
C-H	OC1CCC[C](S)C1 + [H]	390
S-H	OC1CCCC([S])C1 + [H]	367
C-H	OC1[CH]C(S)CCC1 + [H]	414

## OCC1CCCC(F)C1

bond	radicals formed	bond dissociation enthalpy (kJ/mol)
C-O	[OH] + [CH2]C1CCCC(F)C1	395
C-C	[CH2]O + FC1C[CH]CCC1	359
C-F	OCC1C[CH]CCC1 + [F]	483
O-H	[O]CC1CCCC(F)C1 + [H]	437
C-H	O[CH]C1CCCC(F)C1 + [H]	399
C-H	OC[C]1CCCC(F)C1 + [H]	409
C-H	OCC1[CH]CCC(F)C1 + [H]	414
C-H	OCC1C[CH]CC(F)C1 + [H]	415
C-H	OCC1CC[CH]C(F)C1 + [H]	419
C-H	OCC1CCC[C](F)C1 + [H]	412
C-H	OCC1[CH]C(F)CCC1 + [H]	422

## OCC1CCCC(O)C1

bond	radicals formed	bond dissociation enthalpy (kJ/mol)
C-O	[OH] + [CH2]C1CCCC(O)C1	396
C-C	[CH2]O + OC1C[CH]CCC1	359
C-O	OCC1C[CH]CCC1 + [OH]	402
O-H	[O]CC1CCCC(O)C1 + [H]	437
C-H	O[CH]C1CCCC(O)C1 + [H]	399
C-H	OC[C]1CCCC(O)C1 + [H]	409
C-H	OCC1[CH]CCC(O)C1 + [H]	414
C-H	OCC1C[CH]CC(O)C1 + [H]	415
C-H	OCC1CC[CH]C(O)C1 + [H]	418
C-H	OCC1CCC[C](O)C1 + [H]	393
O-H	[O]C1CCCC(CO)C1 + [H]	443
C-H	OCC1[CH]C(O)CCC1 + [H]	421